## Reaction energies, calculated (gas phase, 298.15 K, from a machine-learned potential, ±2 kJ/mol)

reaction: heat of reaction (kJ/mol) | ΔG (kJ/mol)
CC=C=CC1CC1 + C=CC=C ⇌ CC1CC=CCC1=CC1CC1: -208 | -144
CC=C=CC1CC1 + Br ⇌ CC=CC(Br)C1CC1: -121 | -75
CC=C=CC1CC1 + ClCl ⇌ CC=C=CC1CC1Cl + Cl: -117 | -115
CC=C=CC1CC1 + O ⇌ CC=C(O)CC1CC1: -105 | -56
CC=C=CC1CC1 + ClCl ⇌ CC=C=CC1(Cl)CC1 + Cl: -122 | -118
CC=C=CC1CC1 + Br ⇌ CCC(Br)=CC1CC1: -121 | -75
CC=C=CC1CC1 + O ⇌ CC(O)C=CC1CC1: -86 | -38
CC=C=CC1CC1 + Cl ⇌ CC=C(Cl)CC1CC1: -113 | -67
CC=C=CC1CO1 + Cl ⇌ CC=CC(Cl)C1CO1: -104 | -57
CC=C=CC1CO1 + Cl ⇌ CC(Cl)C=CC1CO1: -108 | -62
CC=C=CC1CO1 + C ⇌ C=C=CC1CO1 + CC: 19 | 17
CC=C=CC1CO1 + ClCl ⇌ CC=C=CC1OC1Cl + Cl: -128 | -125
CC=C=CC1CO1 + BrBr ⇌ CC(Br)C(Br)=CC1CO1: -163 | -113
CC=C=CC1CO1 + O ⇌ CCC(O)=CC1CO1: -122 | -71
CC=C=CC1CO1 + [H][H] ⇌ CC=CCC1CO1: -166 | -129
CC=C=CC1CO1 + Br ⇌ CC=CC(Br)C1CO1: -117 | -71
CC=C=CCC#N + O ⇌ CC=C=CCC(N)=O: -73 | -27
CC=C=CCC#N + Cl ⇌ CCC(Cl)=CCC#N: -113 | -66
CC=C=CCC#N + ClCl ⇌ CC=C=CC(Cl)C#N + Cl: -99 | -97
CC=C=CCC#N + BrBr ⇌ CC(Br)C(Br)=CCC#N: -162 | -111
CC=C=CCC#N + Cl ⇌ CC=CC(Cl)CC#N: -111 | -66
CC=C=CCC#N + C ⇌ C=C=CCC#N + CC: 19 | 17
CC=C=CCC#N + [H][H] ⇌ CC=CCCC#N: -174 | -136
CC=C=CCC#N + O ⇌ CC=CC(O)CC#N: -97 | -49